Calculated bonds broken and formed (gas phase, 298.15 K, bond dissociation enthalpies in kJ/mol, ±2 kJ/mol)

Oc1nccc(Br)n1 + S → Oc1nccc(S)n1 + Br
Broken: C-Br in Oc1nccc(Br)n1 321.5, S-H in S 380.5
Formed: C-S in Oc1nccc(S)n1 359.1, Br-H in Br 364.7
ΔH = 702.0 - 723.8 = -21.8 kJ/mol

Oc1nccc(Cl)n1 + C → Cc1cnc(O)nc1Cl + [H][H]
Broken: C-H in Oc1nccc(Cl)n1 491.1, C-H in C 438.0
Formed: C-C in Cc1cnc(O)nc1Cl 455.6, H-H in [H][H] 435.4
ΔH = 929.1 - 891.0 = 38.1 kJ/mol